## Enthalpies of homolysis of OCc1nc(S)cs1, calculated (gas phase, 298.15 K, some bonds left out, machine-learned potential, ±1.9 kJ/mol)

| bond | radicals formed | enthalpy of homolysis (kJ/mol) |
| --- | --- | --- |
| C-H | O[CH]c1nc(S)cs1 + [H] | 328.0 |
| C-O | [OH] + [CH2]c1nc(S)cs1 | 332.5 |
| S-H | OCc1nc([S])cs1 + [H] | 333.1 |
| C-S | OCc1n[c]cs1 + [SH] | 374.9 |
| O-H | [O]Cc1nc(S)cs1 + [H] | 442.4 |
| C-H | OCc1nc(S)[c]s1 + [H] | 500.3 |